Bonds broken and formed, calculated (gas phase, 298.15 K, bond dissociation enthalpies in kcal/mol, machine-learned potential, ±0.5 kcal/mol):

C=CCC1CN1CC#N + water (O) -> N#CCN1CC1CO + ethylene (C=C)
Broken: C-C in C=CCC1CN1CC#N 98.8, O-H in water (O) 118.6
Formed: C-O in N#CCN1CC1CO 93.6, C-H in ethylene (C=C) 110.5
ΔH = 217.4 - 204.1 = 13.3 kcal/mol

C=CCC1CN1[Si](C)(C)C + hydrogen chloride (Cl) -> C[Si](C)(C)N1CC1CCl + ethylene (C=C)
Broken: C-C in C=CCC1CN1[Si](C)(C)C 99.1, Cl-H in hydrogen chloride (Cl) 103.0
Formed: C-Cl in C[Si](C)(C)N1CC1CCl 83.1, C-H in ethylene (C=C) 110.5
ΔH = 202.1 - 193.6 = 8.5 kcal/mol